## Calculated electron affinities of radicals (gas phase, 298.15 K, ±0.03 eV)

{"radical": "[CH2]S(=O)(=O)C1(C#N)CCCCCC1", "anion": "[CH2-]S(=O)(=O)C1(C#N)CCCCCC1", "electron_affinity_ev": 2.788}
{"radical": "[CH2]S(=O)(=O)C1(C=Nc2nccn2CCCO)CCC1", "anion": "[CH2-]S(=O)(=O)C1(C=Nc2nccn2CCCO)CCC1", "electron_affinity_ev": 2.880}
{"radical": "CS(=O)(=O)C1(C=Nc2nccn2CCC[O])CCC1", "anion": "CS(=O)(=O)C1(C=Nc2nccn2CCC[O-])CCC1", "electron_affinity_ev": 2.974}